Distorted molecules, calculated positions (Å) and forces (kcal/mol/Å, ±0.2). Atoms in the order of the SMILES, hydrogens last

## O=CCCCc1ccc(Cl)cc1

Energy above the relaxed shape: 8.3 kcal/mol

23
positions, forces
O -0.042 -0.677 3.449 -52.5 61.5 73.4
C 0.491 -1.340 2.667 57.7 -67.0 -76.5
C 1.332 -0.856 1.529 18.1 1.6 -26.2
C 1.387 0.660 1.393 -12.8 -13.7 -28.2
C 0.028 1.241 0.962 38.8 24.3 -52.5
C -0.456 0.726 -0.388 23.5 1.5 12.6
C -1.500 -0.174 -0.448 -21.9 -4.8 18.0
C -1.939 -0.725 -1.648 -18.0 -19.4 4.6
C -1.254 -0.419 -2.802 0.8 5.4 -2.8
Cl -1.805 -1.072 -4.322 5.4 3.3 5.8
C -0.170 0.462 -2.755 0.1 4.6 -34.0
C 0.230 1.052 -1.573 -16.5 -14.8 9.5
H 0.489 -2.443 2.695 -7.4 -7.0 7.0
H 1.013 -1.352 0.567 0.9 10.5 21.8
H 2.359 -1.249 1.675 -10.2 0.3 3.9
H 2.140 0.936 0.635 -5.2 -2.9 8.1
H 1.660 1.103 2.323 6.5 7.4 16.5
H 0.215 2.320 0.826 -8.9 -5.2 7.4
H -0.702 1.082 1.680 -30.0 -4.6 33.2
H -2.049 -0.427 0.482 10.6 3.9 -15.7
H -2.807 -1.413 -1.666 16.7 13.1 -0.8
H 0.288 0.733 -3.717 -0.9 -3.9 13.9
H 1.061 1.729 -1.567 5.2 6.0 0.9

Bond to hydrogen, length, relaxed length, force on H away from its neighbour:
C2–H13 1.103 1.105 7.2
C3–H14 1.128 1.094 -23.5
C3–H15 1.109 1.095 -9.0
C4–H16 1.104 1.092 -9.8
C4–H17 1.066 1.091 19.1
C5–H18 1.103 1.092 -7.5
C5–H19 1.036 1.089 44.8
C7–H20 1.109 1.083 -19.3
C8–H21 1.108 1.080 -21.2
C11–H22 1.099 1.081 -13.5
C12–H23 1.072 1.083 7.8

## Cc1ccc(C2=C[C@@H]3C=CC[C@H]2C3)cc1

Energy above the relaxed shape: 37.3 kcal/mol

31
positions, forces
C 1.636 -0.845 -4.597 -36.1 -57.7 -67.9
C 1.140 -0.776 -3.215 11.8 47.4 21.6
C 0.028 -1.436 -2.752 -30.5 -70.3 -87.4
C -0.425 -1.363 -1.493 -69.5 -21.9 45.5
C 0.101 -0.492 -0.562 41.1 36.5 35.9
C -0.327 -0.319 0.844 -22.6 -52.4 -26.3
C -1.452 -0.862 1.398 9.2 28.4 -29.5
C -1.568 -0.323 2.817 -29.7 -41.2 -1.8
C -2.173 1.058 2.781 -14.9 -13.0 18.1
C -1.412 2.067 2.403 -13.2 55.1 -47.1
C -0.058 1.896 1.787 53.3 -3.7 103.3
C 0.470 0.428 1.852 12.8 19.4 0.0
C -0.062 -0.185 3.114 -10.7 -54.4 28.4
C 1.221 0.264 -0.948 9.9 -20.4 -83.9
C 1.693 0.145 -2.312 19.9 -0.2 16.2
H 2.496 -0.258 -4.831 13.4 8.3 4.4
H 1.826 -1.940 -4.948 1.3 38.5 20.7
H 0.835 -0.579 -5.381 21.1 1.1 30.2
H -0.527 -2.159 -3.526 28.5 35.6 42.8
H -1.332 -1.975 -1.181 30.3 18.3 -12.4
H -2.242 -1.312 0.774 8.1 3.3 15.7
H -2.215 -1.075 3.415 32.2 32.3 -8.0
H -3.199 1.231 3.105 5.9 -3.1 -0.4
H -1.842 3.118 2.271 12.0 -35.7 11.8
H 0.641 2.547 2.459 -19.0 -22.1 -24.7
H 0.103 2.251 0.842 -7.1 26.4 -57.9
H 1.598 0.344 1.728 -33.8 5.0 3.5
H 0.055 0.358 4.024 11.3 15.1 12.9
H 0.335 -1.232 3.276 -3.9 26.2 -5.7
H 1.845 0.911 -0.391 -3.4 12.2 25.7
H 2.605 0.716 -2.668 -27.6 -12.9 16.4

Bond to hydrogen, length, relaxed length, force on H away from its neighbour:
C1–H16 1.067 1.088 14.4
C1–H17 1.165 1.089 -42.2
C1–H18 1.152 1.090 -35.0
C3–H19 1.196 1.084 -62.5
C4–H20 1.138 1.081 -37.4
C7–H21 1.103 1.080 -16.0
C8–H22 1.158 1.087 -43.1
C9–H23 1.090 1.083 -6.2
C10–H24 1.143 1.084 -38.7
C11–H25 1.168 1.094 -37.9
C11–H26 1.022 1.093 61.6
C12–H27 1.138 1.090 -34.3
C13–H28 1.066 1.091 19.9
C13–H29 1.131 1.089 -26.4
C14–H30 1.057 1.081 19.0
C15–H31 1.133 1.083 -33.9

## Nc1ccc(/C=N/OC(=O)CCC(=O)O)cc1

Energy above the relaxed shape: 33.7 kcal/mol

29
positions, forces
N -4.453 -0.191 3.737 -21.5 10.9 -22.1
C -3.342 -0.432 3.004 77.3 -45.5 36.3
C -2.892 0.332 1.974 -32.5 37.4 -51.2
C -1.774 0.056 1.174 6.5 -14.7 17.0
C -0.940 -1.024 1.511 -71.4 16.5 32.1
C 0.213 -1.314 0.769 76.3 -72.6 -2.5
N 0.590 -0.728 -0.312 -25.2 12.2 20.9
O 1.817 -1.195 -0.753 -21.0 -11.9 10.4
C 2.210 -0.577 -1.890 55.5 -27.4 48.3
O 3.259 -1.037 -2.287 -19.9 21.6 -26.3
C 1.475 0.629 -2.312 -9.2 -68.0 -81.8
C 2.216 1.113 -3.521 -5.7 71.5 -19.9
C 3.477 1.830 -3.098 48.3 28.6 45.9
O 3.784 2.259 -1.966 -33.8 -29.3 -59.1
O 4.355 2.022 -4.119 -30.5 -15.4 -6.9
C -1.369 -1.820 2.665 95.3 11.0 -58.3
C -2.397 -1.471 3.425 -79.0 18.0 5.1
H -4.831 0.720 3.646 -8.5 16.5 -8.0
H -4.501 -0.461 4.672 6.7 -19.6 30.4
H -3.599 1.118 1.643 16.2 -4.7 2.8
H -1.518 0.670 0.315 -4.0 0.1 5.7
H 0.868 -2.228 1.166 -27.1 45.8 -18.5
H 1.317 1.345 -1.603 1.1 38.6 46.8
H 0.479 0.277 -2.615 2.9 4.0 1.5
H 2.438 0.476 -4.372 -1.0 -14.5 12.4
H 1.588 1.925 -3.999 14.3 -12.7 10.4
H 5.100 2.494 -3.763 10.4 7.3 9.8
H -0.605 -2.576 2.923 -21.6 2.5 5.4
H -2.695 -2.081 4.249 1.0 -6.2 13.5

Bond to hydrogen, length, relaxed length, force on H away from its neighbour:
N1–H18 0.990 1.006 19.2
N1–H19 0.974 1.005 34.3
C3–H20 1.108 1.082 -14.5
C4–H21 1.086 1.080 -5.4
C6–H22 1.192 1.087 -56.1
C11–H23 1.020 1.088 59.5
C11–H24 1.099 1.089 -4.3
C12–H25 1.086 1.087 -1.4
C12–H26 1.132 1.091 -21.4
O15–H27 0.951 0.965 15.4
C16–H28 1.105 1.083 -15.4
C17–H29 1.068 1.082 13.7